Conformers (computed, isolated molecules, atoms numbered as in the SMILES, hydrogens last, ±0.4 kJ/mol)

C[Si](C)(C)[C@@H]1CCC[C@H]2C[C@@H](C=O)N[C@@]21Cc1ccncn1

conformer: shape | ΔE (kJ/mol)
1: C1-Si2-C5-C6 -151°; C10-C11-C12-O13 119°; N14-C15-C16-C17 -73°; C15-C16-C17-C18 87°; Si2 on C5 axial; C10 on C9 equatorial; N14 on C15 equatorial; C16 on C15 axial | 0.0
2: C1-Si2-C5-C6 87°; C10-C11-C12-O13 115°; N14-C15-C16-C17 -76°; C15-C16-C17-C18 -133°; Si2 on C5 axial; C10 on C9 equatorial; N14 on C15 equatorial; C16 on C15 axial; hydrogen bond N14-H···N22 2.22 Å | 3.9
3: C1-Si2-C5-C6 -168°; C10-C11-C12-O13 117°; N14-C15-C16-C17 -68°; C15-C16-C17-C18 88° | 9.7
4: C1-Si2-C5-C6 -151°; C10-C11-C12-O13 -19°; N14-C15-C16-C17 -77°; C15-C16-C17-C18 71°; Si2 on C5 axial; C10 on C9 equatorial; N14 on C15 equatorial; C16 on C15 axial | 14.4

C[Si](C)(C)[C@@H]1CCC[C@H]2C[C@@H](C=O)N[C@]21Cc1ccncn1

1: C1-Si2-C5-C6 -74°; C10-C11-C12-O13 116°; N14-C15-C16-C17 -65°; C15-C16-C17-C18 79°; Si2 on C5 equatorial; C10 on C9 axial; N14 on C15 equatorial; C16 on C15 axial | 0.0
2: C1-Si2-C5-C6 170°; C10-C11-C12-O13 -15°; N14-C15-C16-C17 -67°; C15-C16-C17-C18 80°; Si2 on C5 equatorial; C10 on C9 axial; N14 on C15 equatorial; C16 on C15 axial | 15.2
3: C1-Si2-C5-C6 -78°; C10-C11-C12-O13 121°; N14-C15-C16-C17 -152°; C15-C16-C17-C18 93°; Si2 on C5 equatorial; C10 on C9 axial; N14 on C15 equatorial; C16 on C15 axial | 18.7
4: C1-Si2-C5-C6 89°; C10-C11-C12-O13 -108°; N14-C15-C16-C17 62°; C15-C16-C17-C18 167°; Si2 on C5 axial; C10 on C9 equatorial; N14 on C15 axial; C16 on C15 equatorial; hydrogen bond N14-H···N22 2.18 Å | 22.4

C[C@@H](CN(C)C)OC(=O)Cc1ccccc1

1: C1-C2-C3-N4 -152°; C2-C3-N4-C5 -62°; C1-C2-O7-C8 90°; C2-O7-C8-O9 -1°; O7-C8-C10-C11 -66° | 0.0
2: C1-C2-C3-N4 -72°; C2-C3-N4-C5 158°; C1-C2-O7-C8 154°; C2-O7-C8-O9 2°; O7-C8-C10-C11 82° | 0.2
3: C1-C2-C3-N4 -60°; C2-C3-N4-C5 -69°; C1-C2-O7-C8 84°; C2-O7-C8-O9 4°; O7-C8-C10-C11 86° | 0.7
4: C1-C2-C3-N4 -168°; C2-C3-N4-C5 -71°; C1-C2-O7-C8 86°; C2-O7-C8-O9 -1°; O7-C8-C10-C11 -70° | 2.0
5: C1-C2-C3-N4 45°; C2-C3-N4-C5 73°; C1-C2-O7-C8 78°; C2-O7-C8-O9 4°; O7-C8-C10-C11 36° | 2.4

CS[C@@H]1C[C@@H](NCBr)[C@H](C(=O)O[C@H](/C=N/O)CO)C1

1: C1-S2-C3-C4 180°; C4-C5-N6-C7 -71°; C5-N6-C7-Br8 -61°; C5-C9-C10-O11 177°; C9-C10-O12-C13 178° | 0.0
2: C1-S2-C3-C4 60°; C4-C5-N6-C7 -174°; C5-N6-C7-Br8 64°; C5-C9-C10-O11 -101°; C9-C10-O12-C13 -175° | 5.1
3: C1-S2-C3-C4 -77°; C4-C5-N6-C7 -179°; C5-N6-C7-Br8 61°; C5-C9-C10-O11 107°; C9-C10-O12-C13 -177°; hydrogen bond O18-H···O11 1.92 Å | 6.3
4: C1-S2-C3-C4 61°; C4-C5-N6-C7 -166°; C5-N6-C7-Br8 69°; C5-C9-C10-O11 26°; C9-C10-O12-C13 172° | 14.8